# Calculated reaction enthalpies from bond strengths (isolated molecules, 298.15 K, bond dissociation enthalpies in kJ/mol, from a machine-learned potential, ±3 kJ/mol)

COc1ccc(CC(C)CC=O)cc1 + hydrogen bromide (Br) → O=CBr + COc1ccc(CC(C)C)cc1; broken C-C in COc1ccc(CC(C)CC=O)cc1 352.3, Br-H in hydrogen bromide (Br) 364.7; formed C-Br in O=CBr 283.1, C-H in COc1ccc(CC(C)C)cc1 425.7; ΔH 717.0 - 708.8 = 8.2 kJ/mol